Calculated forces (±0.9 kJ/mol/Å), one bond to hydrogen stretched or pressed. Atoms in the order of the SMILES, hydrogens last

molecule	bond	relaxed length (Å)	length (Å)	force on H, away from its neighbour (kJ/mol/Å)	energy above the relaxed shape (kJ/mol)
C[Si](C)(C)C[C@@H](F)OC(F)(F)F	C3–H17	1.089	1.416	-438.7	96.5
Cc1ccc(/C=C/CS)cc1	C6–H17	1.087	1.412	-442.1	97.5
O=C(O)COC(=S)CS	C4–H11	1.088	1.197	-260.0	15.7
N#CC[C@@H]1CC[C@H]([C@@H]2CO2)C1	C3–H13	1.091	1.308	-377.1	50.4
CO/C(=C/OC(F)(F)F)C1CC1	C12–H21	1.078	1.185	-268.9	15.9
NC/C=C/C=C\c1cccs1	C5–H18	1.083	0.996	370.8	14.8
CN(C)/C=C\[C@@H](O)[S@](C)=O	C1–H12	1.088	1.414	-432.9	95.8